## Conformers of CN(/C=C\c1ccncc1)COC(F)(F)F (computed, gas phase, atoms numbered as in the SMILES, hydrogens last, machine-learned potential, ±0.004 eV)

conformer: shape | energy above the lowest (eV)
- 1: C1-N2-C3-C4 -11°; C3-C4-C5-C6 135°; C1-N2-C11-O12 73°; N2-C11-O12-C13 67°; C11-O12-C13-F14 44° | 0.000
- 2: C1-N2-C3-C4 35°; C3-C4-C5-C6 40°; C1-N2-C11-O12 70°; N2-C11-O12-C13 -174°; C11-O12-C13-F14 62° | 0.014
- 3: C1-N2-C3-C4 165°; C3-C4-C5-C6 154°; C1-N2-C11-O12 53°; N2-C11-O12-C13 75°; C11-O12-C13-F14 47° | 0.015
- 4: C1-N2-C3-C4 36°; C3-C4-C5-C6 35°; C1-N2-C11-O12 71°; N2-C11-O12-C13 175°; C11-O12-C13-F14 179° | 0.016
- 5: C1-N2-C3-C4 168°; C3-C4-C5-C6 155°; C1-N2-C11-O12 65°; N2-C11-O12-C13 144°; C11-O12-C13-F14 57° | 0.017